# Conformers, calculated (isolated molecules, atoms numbered as in the SMILES, hydrogens last, ±0.4 kJ/mol)

## CN[C@]1(NC(C)=O)CC[C@H](C)C1

conformer	shape	ΔE (kJ/mol)
1	C1-N2-C3-N4 -55°; N2-C3-N4-C5 -53°; C3-N4-C5-C6 174°; hydrogen bond N2-H···O7 2.29 Å	0.0
2	C1-N2-C3-N4 -57°; N2-C3-N4-C5 -54°; C3-N4-C5-C6 176°; hydrogen bond N2-H···O7 2.30 Å	0.1
3	C1-N2-C3-N4 -58°; N2-C3-N4-C5 177°; C3-N4-C5-C6 176°	9.9
4	C1-N2-C3-N4 -175°; N2-C3-N4-C5 60°; C3-N4-C5-C6 -174°; hydrogen bond N2-H···O7 2.23 Å	12.6
5	C1-N2-C3-N4 59°; N2-C3-N4-C5 -176°; C3-N4-C5-C6 -179°	14.9

## CN[C@]1(NC(C)=O)CC[C@@H](C)C1

conformer	shape	ΔE (kJ/mol)
1	C1-N2-C3-N4 -56°; N2-C3-N4-C5 -54°; C3-N4-C5-C6 175°; hydrogen bond N2-H···O7 2.29 Å	0.0
2	C1-N2-C3-N4 55°; N2-C3-N4-C5 55°; C3-N4-C5-C6 -179°; hydrogen bond N2-H···O7 2.30 Å	0.6
3	C1-N2-C3-N4 -56°; N2-C3-N4-C5 -53°; C3-N4-C5-C6 175°; hydrogen bond N2-H···O7 2.29 Å	1.0
4	C1-N2-C3-N4 -56°; N2-C3-N4-C5 -53°; C3-N4-C5-C6 174°; hydrogen bond N2-H···O7 2.30 Å	1.1
5	C1-N2-C3-N4 58°; N2-C3-N4-C5 -178°; C3-N4-C5-C6 -175°	10.6

## C=Cc1cccc(OC(F)(F)F)c1

conformer	shape	ΔE (kJ/mol)
1	C1-C2-C3-C4 176°; C6-C7-O8-C9 176°; C7-O8-C9-F10 -178°	0.0
2	C1-C2-C3-C4 174°; C6-C7-O8-C9 0°; C7-O8-C9-F10 -61°	0.4
3	C1-C2-C3-C4 5°; C6-C7-O8-C9 -1°; C7-O8-C9-F10 -179°	0.5
4	C1-C2-C3-C4 -8°; C6-C7-O8-C9 175°; C7-O8-C9-F10 64°	0.9

## N#C[C@](O)(Cl)CCCl

conformer	shape	ΔE (kJ/mol)
1	C2-C3-O4-H9 -56°; C2-C3-C6-C7 -63°; C3-C6-C7-Cl8 179°	0.0
2	C2-C3-O4-H9 -56°; C2-C3-C6-C7 56°; C3-C6-C7-Cl8 -179°	0.8
3	C2-C3-O4-H9 -55°; C2-C3-C6-C7 -179°; C3-C6-C7-Cl8 -179°	0.9
4	C2-C3-O4-H9 166°; C2-C3-C6-C7 168°; C3-C6-C7-Cl8 65°	1.0
5	C2-C3-O4-H9 -51°; C2-C3-C6-C7 -74°; C3-C6-C7-Cl8 71°	5.7

13
N#C[C@](O)(Cl)CCCl conformer 1, 0.0 kJ/mol
N 2.00 0.37 -1.94
C 1.14 -0.15 -1.37
C 0.06 -0.80 -0.59
O 0.59 -1.61 0.40
Cl -0.90 -1.77 -1.76
C -0.85 0.22 0.07
C -0.09 1.08 1.07
Cl -1.21 2.27 1.79
H 1.18 -2.26 0.01
H -1.64 -0.33 0.57
H -1.29 0.85 -0.71
H 0.71 1.64 0.59
H 0.31 0.49 1.88

13
N#C[C@](O)(Cl)CCCl conformer 2, 0.8 kJ/mol
N 1.89 -1.94 0.61
C 0.86 -1.45 0.44
C -0.46 -0.81 0.27
O -1.31 -1.11 1.31
Cl -1.11 -1.43 -1.30
C -0.34 0.71 0.22
C 0.61 1.21 -0.85
Cl 0.69 2.99 -0.79
H -1.40 -2.07 1.38
H -1.34 1.10 0.07
H 0.01 1.03 1.20
H 0.27 0.94 -1.85
H 1.62 0.84 -0.71

13
N#C[C@](O)(Cl)CCCl conformer 3, 0.9 kJ/mol
N -0.66 2.77 1.62
C -0.50 1.68 1.26
C -0.34 0.30 0.77
O -1.56 -0.31 0.57
Cl 0.61 -0.57 2.05
C 0.43 0.28 -0.55
C 0.58 -1.12 -1.10
Cl 1.50 -1.06 -2.63
H -2.08 -0.27 1.39
H -0.13 0.90 -1.25
H 1.40 0.74 -0.39
H -0.38 -1.57 -1.32
H 1.14 -1.76 -0.42

13
N#C[C@](O)(Cl)CCCl conformer 4, 1.0 kJ/mol
N 1.62 -1.60 -2.44
C 0.98 -0.86 -1.82
C 0.19 0.04 -0.97
O -1.07 0.11 -1.51
Cl 1.03 1.65 -1.03
C 0.23 -0.48 0.48
C -0.29 0.47 1.54
Cl -2.04 0.81 1.36
H -1.66 0.52 -0.85
H -0.32 -1.42 0.49
H 1.28 -0.69 0.72
H -0.17 0.02 2.52
H 0.22 1.43 1.51